Tautomers (calculated, isolated molecules, 298.15 K, ±2 kJ/mol)

tautomer A	tautomer B	ΔH (A to B) (kJ/mol)	ΔG (A to B) (kJ/mol)
CCC(=O)OC(C)=O	C=C(O)OC(=O)CC	78	81
CCC(=O)OC(C)=O	C=C(O)OC(O)=CC	177	180
CCC(=O)OC(C)=O	CC=C(O)OC(C)=O	67	68
CCCC(=O)OC(=O)CC(=O)OC	CCC=C(O)OC(O)=CC(=O)OC	116	118
CCCC(=O)OC(=O)CC(=O)OC	CCC=C(O)OC(=O)CC(=O)OC	76	76
CCCC(=O)OC(=O)CC(=O)OC	CCCC(=O)OC(=O)C=C(O)OC	41	43
CCCC(=O)OC(=O)CC(=O)OC	CCC=C(O)OC(=O)C=C(O)OC	118	120
CCCC(=O)OC(=O)CCc1ccccc1	CCC=C(O)OC(O)=CCc1ccccc1	182	180
CCCC(=O)OC(=O)CCc1ccccc1	CCCC(=O)OC(O)=CCc1ccccc1	74	73
CCCC(=O)OC(=O)CCc1ccccc1	CCC=C(O)OC(=O)CCc1ccccc1	75	74
CCCC(=O)OC(=O)CN	CCC=C(O)OC(=O)CN	70	71
CCCC(=O)OC(=O)CN	CCC=C(O)OC(O)=CN	168	170
CCCC(=O)OC(=O)CN	CCCC(=O)OC(O)C=N	47	50
CCCC(=O)OC(=O)CN	CCCC(=O)OC(O)=CN	60	63